Deprotonation enthalpies, computed (gas phase, 298.15 K, ±0.5 kcal/mol)

Cc1ccnc(S(C)(=O)=O)c1

| ion formed | atom | deprotonation enthalpy (kcal/mol) |
| --- | --- | --- |
| [CH2-]S(=O)(=O)c1cc(C)ccn1 | C | 364.7 |

Cc1ccnc(S)c1

| ion formed | atom | deprotonation enthalpy (kcal/mol) |
| --- | --- | --- |
| Cc1ccnc([S-])c1 | S | 340.8 |